Deprotonation enthalpies (computed, isolated molecules, 298.15 K, machine-learned potential, ±0.5 kcal/mol):

**NC=CCCO**

| ion formed | atom | deprotonation enthalpy (kcal/mol) |
| --- | --- | --- |
| NC=CCC[O-] | O | 366.7 |
| [NH-]C=CCCO | N | 368.2 |

**COC(N)(C#N)CN**

| ion formed | atom | deprotonation enthalpy (kcal/mol) |
| --- | --- | --- |
| COC([NH-])(C#N)CN | N | 363.3 |
| COC(N)(C#N)C[NH-] | N | 376.7 |

**NS(=O)(=O)c1ncon1**

| ion formed | atom | deprotonation enthalpy (kcal/mol) |
| --- | --- | --- |
| [NH-]S(=O)(=O)c1ncon1 | N | 333.4 |

**C#CC(O)C(=O)CO**

| ion formed | atom | deprotonation enthalpy (kcal/mol) |
| --- | --- | --- |
| C#C[C-](O)C(=O)CO | C | 336.1 |
| C#CC([O-])C(=O)CO | O | 346.9 |
| C#CC(O)C(=O)[CH-]O | C | 347.5 |
| [C-]#CC(O)C(=O)CO | C | 359.0 |